Reaction enthalpies from bond strengths, computed (gas phase, 298.15 K, bond dissociation enthalpies in kcal/mol, ±0.5 kcal/mol)

CC(C)(C)C(N)C(=O)NCS + methane, C → ethane, CC + CC(C)C(N)C(=O)NCS: ΔH 3.8 kcal/mol
  broken: C-C in CC(C)(C)C(N)C(=O)NCS 85.2, C-H in methane, C 104.7
  formed: C-C in ethane, CC 90.0, C-H in CC(C)C(N)C(=O)NCS 96.1